Enthalpies of isomers of C10H10FN (computed, gas phase, 298.15 K, from a machine-learned potential, ±0.2 kcal/mol):

isomer	ΔH relative to the lowest isomer listed (kcal/mol)
N/C=C\C=C/c1ccc(F)cc1	2.2
N/C=C/C=C\c1ccc(F)cc1	1.9
N/C=C\C=C\c1ccc(F)cc1	0.4
N/C=C/C=C/c1ccc(F)cc1	0.0